Conformers (computed, isolated molecules, atoms numbered as in the SMILES, hydrogens last, ±0.1 kcal/mol)

CC(=O)O[C@H](CBr)B(O)O

conformer: shape | energy above the lowest (kcal/mol)
1: C1-C2-O4-C5 178°; C2-O4-C5-C6 -74°; O4-C5-C6-Br7 -61°; O4-C5-B8-O9 179°; C5-B8-O9-H17 -179° | 0.00
2: C1-C2-O4-C5 170°; C2-O4-C5-C6 -113°; O4-C5-C6-Br7 63°; O4-C5-B8-O9 174°; C5-B8-O9-H17 180° | 1.51
3: C1-C2-O4-C5 -179°; C2-O4-C5-C6 -80°; O4-C5-C6-Br7 168°; O4-C5-B8-O9 -10°; C5-B8-O9-H17 3° | 2.67
4: C1-C2-O4-C5 -179°; C2-O4-C5-C6 -80°; O4-C5-C6-Br7 169°; O4-C5-B8-O9 172°; C5-B8-O9-H17 -3° | 2.97

CC[C@H]1CC[C@H](C(C)(C)C)C1=O

1: C1-C2-C3-C4 65°; C5-C6-C7-C8 -71° | 0.00
2: C1-C2-C3-C4 -58°; C5-C6-C7-C8 168° | 0.37
3: C1-C2-C3-C4 163°; C5-C6-C7-C8 -72° | 0.71

CC(=O)NC[C@H](C#N)B(O)O

1: C1-C2-N4-C5 -179°; C2-N4-C5-C6 -72°; N4-C5-C6-C7 -109°; C5-C6-B9-O10 127°; C6-B9-O10-H19 179°; hydrogen bond O11-H···O3 1.81 Å | 0.00
2: C1-C2-N4-C5 -180°; C2-N4-C5-C6 -71°; N4-C5-C6-C7 -111°; C5-C6-B9-O10 126°; C6-B9-O10-H19 -1°; hydrogen bond O11-H···O3 1.84 Å | 0.65
3: C1-C2-N4-C5 177°; C2-N4-C5-C6 -71°; N4-C5-C6-C7 -57°; C5-C6-B9-O10 -43°; C6-B9-O10-H19 -179° | 1.03

CS[C@H]1O[C@H]1C#N

1: C1-S2-C3-O4 82° | 0.00
2: C1-S2-C3-O4 -155° | 1.25

CS(=O)(=O)[C@H]1C[C@H]2O[C@](Br)(C#CCl)C[C@@H]2[C@H](/C=N/O)O1

1: C1-S2-C5-C6 -177°; C15-C16-C17-N18 -117°; C17-N18-O19-H33 180°; S2 on C5 equatorial; O8 on C7 equatorial; C14 on C15 equatorial; C17 on C16 axial | 0.00
2: C1-S2-C5-C6 -71°; C15-C16-C17-N18 7°; C17-N18-O19-H33 180°; S2 on C5 equatorial; O8 on C7 equatorial; C14 on C15 equatorial; C17 on C16 axial | 0.03
3: C1-S2-C5-C6 176°; C15-C16-C17-N18 118°; C17-N18-O19-H33 -179° | 0.74
4: C1-S2-C5-C6 -73°; C15-C16-C17-N18 110°; C17-N18-O19-H33 -178°; S2 on C5 equatorial; O8 on C7 equatorial; C14 on C15 equatorial; C17 on C16 axial | 1.26
5: C1-S2-C5-C6 -72°; C15-C16-C17-N18 -110°; C17-N18-O19-H33 178°; S2 on C5 equatorial; O8 on C7 equatorial; C14 on C15 equatorial; C17 on C16 axial | 1.53

CS(=O)(=O)[C@H]1C[C@@H]2O[C@@](Br)(C#CCl)C[C@H]2[C@H](/C=N/O)O1

1: C1-S2-C5-C6 67°; C15-C16-C17-N18 7°; C17-N18-O19-H33 179°; S2 on C5 axial; O8 on C7 equatorial; C14 on C15 equatorial; C17 on C16 equatorial | 0.00
2: C1-S2-C5-C6 -178°; C15-C16-C17-N18 1°; C17-N18-O19-H33 -180° | 0.72
3: C1-S2-C5-C6 -72°; C15-C16-C17-N18 6°; C17-N18-O19-H33 178° | 1.46